# Isomers (computed, isolated molecules, 298.15 K, ±0.3 kcal/mol)

## C12H16N2O2S3

isomer                                    relative enthalpy (kcal/mol)
COc1cnnc(O[C@@H]2S[C@H]3CCC[C@H]3S2)c1SC  1.3
COc1cnnc(OC2S[C@@H]3CCC[C@H]3S2)c1SC      6.8
COc1cnnc(O[C@H]2S[C@H]3CCC[C@H]3S2)c1SC   0.0

## C12H14ClN2O2P

isomer                                           relative enthalpy (kcal/mol)
C#Cc1nc2c(o1)[C@@H](Cl)[C@@H](/C(CP(C)C)=N/O)C2  0.0
C#Cc1nc2c(o1)[C@@H](Cl)[C@@H](/C(CP(C)C)=N\O)C2  1.0
C#Cc1nc2c(o1)[C@@H](Cl)[C@H](/C(CP(C)C)=N\O)C2   0.4
C#Cc1nc2c(o1)[C@@H](Cl)[C@H](/C(CP(C)C)=N/O)C2   0.2